Bond lengths and angles (computed, gas phase, atoms numbered as in the SMILES, hydrogens last):

CC(=O)N[C@@H]1CCC[C@@H](C=[N+]=[N-])C1:

bond: length (Å)
C1-C2: 1.509
C2=O3: 1.220
C2-N4: 1.358
N4-C5: 1.451
C5-C6: 1.521
C6-C7: 1.526
C7-C8: 1.526
C8-C9: 1.531
C9-C10: 1.510
C10=N11: 1.294
N11=N12: 1.143
C9-C13: 1.531
C13-C5: 1.526
C1-H14: 1.088
C1-H15: 1.088
C1-H16: 1.087
N4-H17: 1.004
C5-H18: 1.091
C6-H19: 1.091
C6-H20: 1.096
C7-H21: 1.090
C7-H22: 1.093
C8-H23: 1.092
C8-H24: 1.093
C9-H25: 1.095
C10-H26: 1.078
C13-H27: 1.094
C13-H28: 1.091

angle: value (degrees)
C1-C2-O3: 122.0
C1-C2-N4: 115.9
O3-C2-N4: 122.1
C2-N4-C5: 121.6
N4-C5-C6: 110.2
N4-C5-C13: 111.3
C6-C5-C13: 110.9
C5-C6-C7: 110.7
C6-C7-C8: 111.4
C7-C8-C9: 112.2
C8-C9-C10: 112.5
C8-C9-C13: 109.9
C10-C9-C13: 109.0
C9-C10-N11: 120.4

CC(=O)N[C@@H]1CCC[C@H](CO)C1:

bond: length (Å)
C1-C2: 1.509
C2=O3: 1.220
C2-N4: 1.358
N4-C5: 1.452
C5-C6: 1.521
C6-C7: 1.525
C7-C8: 1.525
C8-C9: 1.525
C9-C10: 1.519
C10-O11: 1.420
C9-C12: 1.526
C12-C5: 1.526
C1-H13: 1.088
C1-H14: 1.088
C1-H15: 1.086
N4-H16: 1.004
C5-H17: 1.092
C6-H18: 1.096
C6-H19: 1.091
C7-H20: 1.091
C7-H21: 1.094
C8-H22: 1.096
C8-H23: 1.089
C9-H24: 1.098
C10-H25: 1.094
C10-H26: 1.091
O11-H27: 0.959
C12-H28: 1.096
C12-H29: 1.091

angle: value (degrees)
C1-C2-O3: 122.0
C1-C2-N4: 115.8
O3-C2-N4: 122.2
C2-N4-C5: 121.7
N4-C5-C6: 110.0
N4-C5-C12: 111.7
C6-C5-C12: 111.1
C5-C6-C7: 110.8
C6-C7-C8: 111.4
C7-C8-C9: 111.4
C8-C9-C10: 111.9
C8-C9-C12: 110.3
C10-C9-C12: 110.3
C9-C10-O11: 113.2

CC(=O)N[C@@H]1CCC[C@H](F)C1:

bond: length (Å)
C1-C2: 1.509
C2=O3: 1.219
C2-N4: 1.360
N4-C5: 1.450
C5-C6: 1.522
C6-C7: 1.525
C7-C8: 1.527
C8-C9: 1.512
C9-F10: 1.394
C9-C11: 1.512
C11-C5: 1.528
C1-H12: 1.089
C1-H13: 1.088
C1-H14: 1.086
N4-H15: 1.004
C5-H16: 1.092
C6-H17: 1.091
C6-H18: 1.096
C7-H19: 1.093
C7-H20: 1.089
C8-H21: 1.090
C8-H22: 1.093
C9-H23: 1.093
C11-H24: 1.089
C11-H25: 1.094

angle: value (degrees)
C1-C2-O3: 122.1
C1-C2-N4: 115.7
O3-C2-N4: 122.1
C2-N4-C5: 121.5
N4-C5-C6: 110.3
N4-C5-C11: 111.4
C6-C5-C11: 110.9
C5-C6-C7: 110.7
C6-C7-C8: 111.4
C7-C8-C9: 110.1
C8-C9-F10: 109.2
C8-C9-C11: 111.8
F10-C9-C11: 109.0
C9-C11-C5: 110.4

CC(=O)N[C@@H]1CCC[C@H](O)C1:

bond: length (Å)
C1-C2: 1.510
C2=O3: 1.222
C2-N4: 1.354
N4-C5: 1.454
C5-C6: 1.530
C6-C7: 1.524
C7-C8: 1.525
C8-C9: 1.524
C9-O10: 1.435
C9-C11: 1.521
C11-C5: 1.527
C1-H12: 1.088
C1-H13: 1.088
C1-H14: 1.087
N4-H15: 1.006
C5-H16: 1.090
C6-H17: 1.089
C6-H18: 1.094
C7-H19: 1.092
C7-H20: 1.090
C8-H21: 1.093
C8-H22: 1.094
C9-H23: 1.094
O10-H24: 0.959
C11-H25: 1.092
C11-H26: 1.090

angle: value (degrees)
C1-C2-O3: 121.8
C1-C2-N4: 115.6
O3-C2-N4: 122.6
C2-N4-C5: 121.2
N4-C5-C6: 111.5
N4-C5-C11: 110.0
C6-C5-C11: 110.8
C5-C6-C7: 111.4
C6-C7-C8: 110.7
C7-C8-C9: 112.0
C8-C9-O10: 111.2
C8-C9-C11: 111.6
O10-C9-C11: 107.0
C9-C11-C5: 113.6

CC(=O)N[C@@H]1CCC[C@H]([N+](=O)[O-])C1:

bond: length (Å)
C1-C2: 1.508
C2=O3: 1.219
C2-N4: 1.361
N4-C5: 1.449
C5-C6: 1.521
C6-C7: 1.525
C7-C8: 1.525
C8-C9: 1.521
C9-N10: 1.502
N10=O11: 1.221
N10-O12: 1.222
C9-C13: 1.519
C13-C5: 1.529
C1-H14: 1.089
C1-H15: 1.088
C1-H16: 1.086
N4-H17: 1.004
C5-H18: 1.092
C6-H19: 1.090
C6-H20: 1.096
C7-H21: 1.089
C7-H22: 1.093
C8-H23: 1.090
C8-H24: 1.091
C9-H25: 1.088
C13-H26: 1.090
C13-H27: 1.092

angle: value (degrees)
C1-C2-O3: 122.3
C1-C2-N4: 115.8
O3-C2-N4: 121.9
C2-N4-C5: 121.2
N4-C5-C6: 110.4
N4-C5-C13: 111.0
C6-C5-C13: 111.1
C5-C6-C7: 110.7
C6-C7-C8: 111.4
C7-C8-C9: 109.6
C8-C9-N10: 108.8
C8-C9-C13: 111.7
N10-C9-C13: 109.6
C9-N10-O11: 117.6

CC(=O)N[C@@H]1CCC[C@@H](c2ccccc2)C1:

bond: length (Å)
C1-C2: 1.510
C2=O3: 1.220
C2-N4: 1.357
N4-C5: 1.457
C5-C6: 1.529
C6-C7: 1.524
C7-C8: 1.525
C8-C9: 1.532
C9-C10: 1.509
C10:C11: 1.394
C11:C12: 1.392
C12:C13: 1.389
C13:C14: 1.392
C14:C15: 1.389
C9-C16: 1.534
C16-C5: 1.525
C15:C10: 1.397
C1-H17: 1.088
C1-H18: 1.087
C1-H19: 1.088
N4-H20: 1.003
C5-H21: 1.090
C6-H22: 1.094
C6-H23: 1.089
C7-H24: 1.090
C7-H25: 1.094
C8-H26: 1.091
C8-H27: 1.094
C9-H28: 1.097
C11-H29: 1.083
C12-H30: 1.081
C13-H31: 1.081
C14-H32: 1.081
C15-H33: 1.082
C16-H34: 1.092
C16-H35: 1.092

angle: value (degrees)
C1-C2-O3: 122.0
C1-C2-N4: 115.7
O3-C2-N4: 122.3
C2-N4-C5: 121.8
N4-C5-C6: 111.5
N4-C5-C16: 109.6
C6-C5-C16: 110.8
C5-C6-C7: 111.6
C6-C7-C8: 111.1
C7-C8-C9: 111.3
C8-C9-C10: 112.4
C8-C9-C16: 110.1
C10-C9-C16: 111.3
C9-C10-C11: 120.7